**Computed enthalpies of homolysis (gas phase, 298.15 K, some bonds left out, ±0.5 kcal/mol)**

**OOCCF**

bond,radicals formed,enthalpy of homolysis (kcal/mol)
C-F,[CH2]COO + fluorine atom ([F]),112.5
C-H,OOC[CH]F + hydrogen atom ([H]),99.9
O-H,[O]OCCF + hydrogen atom ([H]),86.0
C-O,[O]O + [CH2]CF,69.8
O-O,hydroxyl radical ([OH]) + [O]CCF,44.6

**c1ccc(CSCC2CO2)cc1**

bond,radicals formed,enthalpy of homolysis (kcal/mol)
C-H,[c]1ccccc1CSCC1CO1 + hydrogen atom ([H]),113.5
C-H,[c]1ccc(CSCC2CO2)cc1 + hydrogen atom ([H]),112.8
C-H,[c]1cccc(CSCC2CO2)c1 + hydrogen atom ([H]),112.4
C-H,[CH]1OC1CSCc1ccccc1 + hydrogen atom ([H]),104.0
C-H,c1ccc(CSC[C]2CO2)cc1 + hydrogen atom ([H]),101.3
C-C,phenyl radical ([c]1ccccc1) + [CH2]SCC1CO1,97.6
C-H,[CH](SCc1ccccc1)C1CO1 + hydrogen atom ([H]),93.7
C-C,[CH2]SCc1ccccc1 + [CH]1CO1,90.6
C-H,[CH](SCC1CO1)c1ccccc1 + hydrogen atom ([H]),85.2
C-S,[S]Cc1ccccc1 + [CH2]C1CO1,74.4
C-S,benzyl radical ([CH2]c1ccccc1) + [S]CC1CO1,64.2

**CSc1c[nH]c2cc(Br)ccc12**

bond,radicals formed,enthalpy of homolysis (kcal/mol)
C-H,CSc1[c][nH]c2cc(Br)ccc12 + hydrogen atom ([H]),117.4
C-H,CSc1c[nH]c2[c]c(Br)ccc12 + hydrogen atom ([H]),114.7
C-H,CSc1c[nH]c2cc(Br)[c]cc12 + hydrogen atom ([H]),114.3
C-H,CSc1c[nH]c2cc(Br)c[c]c12 + hydrogen atom ([H]),113.9
C-H,[CH2]Sc1c[nH]c2cc(Br)ccc12 + hydrogen atom ([H]),94.5
C-S,C[S] + Brc1ccc2[c]c[nH]c2c1,94.2
N-H,CSC1=C[N]c2cc(Br)ccc21 + hydrogen atom ([H]),85.5
C-Br,CSc1c[nH]c2c[c]ccc12 + bromine atom ([Br]),82.4
C-S,methyl radical ([CH3]) + [S]c1c[nH]c2cc(Br)ccc12,62.1